# Conformers (computed, isolated molecules, atoms numbered as in the SMILES, hydrogens last, from a machine-learned potential, ±0.004 eV)

## C/N=C(\C[SiH3])CC#N

conformer: shape | relative energy (eV)
1: N2-C3-C4-Si5 92°; N2-C3-C6-C7 123° | 0.000
2: N2-C3-C4-Si5 84°; N2-C3-C6-C7 -131° | 0.043

## c1nc2c(o1)CCCCCS2

1: differs in other angles | 0.000
2: differs in other angles | 0.066
3: differs in other angles | 0.141

## CC(C)c1ncc(N(C)c2cnon2)n1C(C)C

1: C1-C2-C4-N5 -99°; C6-C7-N8-C9 77°; C7-N8-C10-C11 -21°; C7-N15-C16-C17 61° | 0.000
2: C1-C2-C4-N5 -57°; C6-C7-N8-C9 86°; C7-N8-C10-C11 -21°; C7-N15-C16-C17 -117° | 0.032
3: C1-C2-C4-N5 58°; C6-C7-N8-C9 -88°; C7-N8-C10-C11 22°; C7-N15-C16-C17 117° | 0.032

## OCC[C@@H]1CC[C@@H](C2CCC2)C1

1: H13-O1-C2-C3 -179°; O1-C2-C3-C4 -61°; C2-C3-C4-C5 -63°; C6-C7-C8-C9 -172° | 0.000
2: H13-O1-C2-C3 62°; O1-C2-C3-C4 59°; C2-C3-C4-C5 179°; C6-C7-C8-C9 -66° | 0.003
3: H13-O1-C2-C3 -62°; O1-C2-C3-C4 -59°; C2-C3-C4-C5 -63°; C6-C7-C8-C9 -67° | 0.007
4: H13-O1-C2-C3 179°; O1-C2-C3-C4 178°; C2-C3-C4-C5 -179°; C6-C7-C8-C9 -67° | 0.013
5: H13-O1-C2-C3 -178°; O1-C2-C3-C4 -178°; C2-C3-C4-C5 -65°; C6-C7-C8-C9 -67° | 0.016

## CC(=O)N[C@@H]1C[C@@H]1SC[C@@H]1C[C@@](Br)(OC(N)=O)C[C@@H]2[C@H]1C[C@H]2N

1: C1-C2-N4-C5 -180°; C2-N4-C5-C6 166°; C6-C7-S8-C9 -147°; C7-S8-C9-C10 -53°; S8-C9-C10-C11 -54° | 0.000
2: C1-C2-N4-C5 -172°; C2-N4-C5-C6 155°; C6-C7-S8-C9 58°; C7-S8-C9-C10 -85°; S8-C9-C10-C11 -60°; hydrogen bond N4-H···O17 2.08 Å | 0.175
3: C1-C2-N4-C5 -179°; C2-N4-C5-C6 165°; C6-C7-S8-C9 -146°; C7-S8-C9-C10 -43°; S8-C9-C10-C11 -58° | 0.193
4: C1-C2-N4-C5 -177°; C2-N4-C5-C6 163°; C6-C7-S8-C9 -151°; C7-S8-C9-C10 159°; S8-C9-C10-C11 -177° | 0.219
5: C1-C2-N4-C5 -180°; C2-N4-C5-C6 -139°; C6-C7-S8-C9 -176°; C7-S8-C9-C10 77°; S8-C9-C10-C11 52° | 0.251

## CC(=O)N[C@@H]1C[C@H]1SC[C@@H]1C[C@@](Br)(OC(N)=O)C[C@H]2[C@@H]1C[C@H]2N

1: C1-C2-N4-C5 -7°; C2-N4-C5-C6 139°; C6-C7-S8-C9 -77°; C7-S8-C9-C10 -56°; S8-C9-C10-C11 -57°; C9 on C10 equatorial; Br13 on C12 equatorial; O14 on C12 axial; C22 on C19 axial; C21 on C20 axial | 0.000
2: C1-C2-N4-C5 174°; C2-N4-C5-C6 145°; C6-C7-S8-C9 145°; C7-S8-C9-C10 -127°; S8-C9-C10-C11 60°; C9 on C10 equatorial; Br13 on C12 equatorial; O14 on C12 axial; C22 on C19 axial; C21 on C20 axial | 0.060
3: C1-C2-N4-C5 11°; C2-N4-C5-C6 -79°; C6-C7-S8-C9 -88°; C7-S8-C9-C10 67°; S8-C9-C10-C11 -175° | 0.127
4: C1-C2-N4-C5 175°; C2-N4-C5-C6 153°; C6-C7-S8-C9 -63°; C7-S8-C9-C10 104°; S8-C9-C10-C11 -171° | 0.142
5: C1-C2-N4-C5 10°; C2-N4-C5-C6 -79°; C6-C7-S8-C9 -74°; C7-S8-C9-C10 177°; S8-C9-C10-C11 -173° | 0.151